## Calculated geometry and vibrations of CC(=O)NC[P@](CCOc1nnon1)c1ccccc1, C12H15N4O3P (isolated molecules, Å, at the energy minimum)

Harmonic vibrations (cm^-1): 18, 26, 33, 37, 46, 56, 64, 88, 102, 109, 130, 168, 205, 221, 238, 270, 315, 352, 356, 372, 403, 418, 461, 472, 512, 520, 610, 625, 640, 642, 684, 706, 710, 735, 750, 757, 760, 770, 818, 826, 865, 926, 933, 959, 992, 995, 1010, 1014, 1015, 1031, 1047, 1050, 1059, 1087, 1099, 1116, 1119, 1124, 1175, 1206, 1231, 1233, 1254, 1285, 1304, 1319, 1328, 1338, 1356, 1408, 1425, 1447, 1468, 1478, 1480, 1495, 1497, 1515, 1520, 1551, 1618, 1635, 1637, 1737, 3044, 3056, 3058, 3060, 3099, 3123, 3126, 3142, 3146, 3165, 3182, 3192, 3200, 3209, 3642
Zero-point energy: 7.368 eV
Entropy at 298.15 K (vibrations below 60 cm^-1 counted as 60): 616.8 J/(mol K)
Rotational constants (GHz): 0.596, 0.145, 0.134

35
CC(=O)NC[P@](CCOc1nnon1)c1ccccc1 C12H15N4O3P
C 3.909 1.627 -1.514
H -4.036 -3.859 0.187
C 0.053 1.418 1.908
H -1.658 0.175 -1.398
C -1.449 -1.730 -0.408
C -2.165 -0.711 -1.042
N -0.532 0.192 1.851
H 1.257 -0.801 2.027
H -0.718 3.079 2.973
O 1.265 1.563 1.887
O 5.955 1.844 -1.134
C 2.339 0.084 -0.783
N 4.330 2.743 -2.207
H -0.165 -1.806 2.307
H -1.598 -3.676 0.492
H -5.287 -2.036 -0.930
N 5.557 2.867 -1.974
C -3.517 -2.974 -0.154
H -0.658 3.300 1.231
P 0.343 -1.686 -0.052
C -4.219 -1.951 -0.784
C 0.245 -1.011 1.684
H 2.584 0.306 0.255
C -3.540 -0.825 -1.233
C 0.863 -0.173 -0.964
C -2.143 -2.867 0.022
H -1.529 0.137 1.742
N 4.873 1.055 -0.852
O 2.652 1.248 -1.580
H 0.649 -0.344 -2.022
H -1.938 2.299 1.950
H 2.946 -0.751 -1.133
C -0.892 2.587 2.018
H -4.078 -0.030 -1.731
H 0.303 0.706 -0.641